## Electron affinities of radicals, calculated (isolated molecules, 298.15 K, ±0.02 eV)

radical	anion	electron affinity (eV)
[CH2]S(=O)(=O)c1cocc1SC	[CH2-]S(=O)(=O)c1cocc1SC	2.482